Relaxed molecules: calculated positions (bohr); atoms in the order of the SMILES, hydrogens last

# COc1ccc([C@@H](O)CC(=O)CCN)cc1

atom x y z
C1 0.684 -5.399 7.459
O2 2.163 -3.263 6.832
C3 1.208 -1.681 5.046
C4 2.690 0.430 4.471
C5 1.888 2.140 2.669
C6 -0.402 1.806 1.379
C7 -1.171 3.779 -0.560
O8 0.944 4.688 -1.915
C9 -3.327 2.952 -2.343
C10 -2.694 0.726 -4.012
O11 -3.553 -1.366 -3.617
C12 -0.921 1.146 -6.233
C13 1.352 -0.615 -6.061
N14 2.726 -0.145 -3.693
C15 -1.858 -0.292 1.980
C16 -1.073 -2.039 3.801
H17 1.736 -6.412 8.899
H18 0.405 -6.622 5.823
H19 -1.151 -4.838 8.214
H20 4.457 0.683 5.465
H21 3.051 3.756 2.217
H22 -1.898 5.425 0.455
H23 1.886 3.221 -2.523
H24 -3.736 4.579 -3.543
H25 -5.008 2.493 -1.249
H26 -1.990 0.722 -7.946
H27 -0.302 3.104 -6.301
H28 2.621 -0.218 -7.630
H29 0.714 -2.569 -6.230
H30 1.904 -1.098 -2.249
H31 4.517 -0.794 -3.813
H32 -3.616 -0.650 1.010
H33 -2.253 -3.652 4.198

# C#C/C(=C\C(C)=O)C1CC1

atom x y z
C1 1.716 2.014 4.716
C2 0.890 1.152 2.771
C3 -0.335 0.100 0.605
C4 0.794 -0.283 -1.652
C5 3.418 0.235 -2.457
C6 5.329 1.373 -0.685
O7 3.996 -0.297 -4.623
C8 -3.036 -0.566 1.049
C9 -4.180 -2.859 -0.206
C10 -4.958 -0.278 -1.041
H11 2.507 2.784 6.391
H12 -0.315 -1.095 -3.168
H13 7.104 1.559 -1.698
H14 5.578 0.188 0.977
H15 4.693 3.213 -0.022
H16 -3.688 -0.152 2.935
H17 -2.952 -3.931 -1.434
H18 -5.497 -3.963 0.891
H19 -6.807 0.398 -0.516
H20 -4.257 0.399 -2.834